Isomers of C10H16BF3N2O3S, computed (gas phase, 298.15 K, from a machine-learned potential, ±1.3 kJ/mol)

| isomer | ΔH relative to the lowest isomer listed (kJ/mol) |
| --- | --- |
| CC(=O)N[C@H]1CN[C@@]2(C(F)(F)F)SCC[C@H](B(O)O)[C@@H]12 | 7 |
| CC(=O)N[C@H]1CN[C@@]2(C(F)(F)F)SCC[C@H](B(O)O)[C@H]12 | 42 |
| CC(=O)N[C@H]1CN[C@]2(C(F)(F)F)SCC[C@@H](B(O)O)[C@@H]12 | 46 |
| CC(=O)N[C@H]1CN[C@]2(C(F)(F)F)SCC[C@H](B(O)O)[C@H]12 | 0 |